# Calculated electron affinities of radicals (gas phase, 298.15 K, machine-learned potential, ±2 kJ/mol)

radical,anion,electron affinity (kJ/mol)
CC1CCC(C[NH])C1,CC1CCC(C[NH-])C1,80
CC(=O)[N]N1CCC(CN)C1,CC(=O)[N-]N1CCC(CN)C1,163
[CH2]C(=O)NN1CCC(CN)C1,[CH2-]C(=O)NN1CCC(CN)C1,172